**Calculated enthalpies of homolysis of CP(C)CC(N)C#N (isolated molecules, 298.15 K, machine-learned potential, ±0.5 kcal/mol)**

bond,radicals formed,enthalpy of homolysis (kcal/mol)
C-C,[CH2]P(C)C + N#C[CH]N,69.2
C-P,C[P]C + [CH2]C(N)C#N,74.6
C-P,[CH3] + C[P]CC(N)C#N,75.4
C-N,CP(C)C[CH]C#N + [NH2],76.1
C-H,CP(C)C[C](N)C#N + [H],81.0
C-H,CP(C)[CH]C(N)C#N + [H],97.2
C-H,[CH2]P(C)CC(N)C#N + [H],99.1
N-H,CP(C)CC([NH])C#N + [H],103.2
C-C,CP(C)C[CH]N + [C]#N,110.9